**Tautomeric equilibria, calculated (isolated molecules, 298.15 K, machine-learned potential, ±1.7 kJ/mol)**

tautomer A	tautomer B	ΔH (A to B) (kJ/mol)	ΔG (A to B) (kJ/mol)	B at equilibrium (%)
CNS(=O)(=O)CC(=N)O	CNS(=O)(=O)CC(N)=O	-56	-57	>99
CNS(=O)(=O)C=C(N)O	CNS(=O)(=O)CC(N)=O	-60	-63	>99
CNS(=O)(=O)C=[N+]([O-])O	CNS(=O)(=O)C[N+](=O)[O-]	-60	-58	>99
CS(=O)(=O)NC=C(N)O	CS(=O)(=O)NCC(N)=O	-76	-77	>99
CS(=O)(=O)NCC(=N)O	CS(=O)(=O)NCC(N)=O	-52	-53	>99
CS(=O)(=O)NC=CO	CS(=O)(=O)NCC=O	-26	-24	>99
NCNS(=O)(=O)C=CO	NCNS(=O)(=O)CC=O	-13	-14	>99
O=S(=O)(CF)NC=CO	O=CCNS(=O)(=O)CF	-26	-27	>99